Calculated positions (Å), relaxed molecules. Atoms in the order of the SMILES, hydrogens last

CS/C=C/c1cccc(-c2ccco2)c1

atom x y z
C1 -4.716 1.976 0.790
S2 -4.253 1.470 -0.877
C3 -2.582 1.055 -0.595
C4 -1.632 1.185 -1.533
C5 -0.240 0.754 -1.389
C6 0.716 1.246 -2.279
C7 2.054 0.887 -2.154
C8 2.456 0.028 -1.143
C9 1.511 -0.487 -0.247
C10 1.930 -1.403 0.805
C11 3.143 -1.887 1.192
C12 2.900 -2.757 2.299
C13 1.562 -2.737 2.504
O14 0.953 -1.919 1.605
C15 0.172 -0.126 -0.383
H16 -5.784 2.180 0.774
H17 -4.180 2.874 1.086
H18 -4.522 1.172 1.497
H19 -2.362 0.629 0.377
H20 -1.890 1.665 -2.471
H21 0.408 1.919 -3.069
H22 2.783 1.276 -2.850
H23 3.495 -0.254 -1.054
H24 4.094 -1.654 0.746
H25 3.624 -3.317 2.865
H26 0.914 -3.224 3.208
H27 -0.551 -0.553 0.296

Bonds of each atom but hydrogen, with their lengths:
C1: S2 1.803, H16 1.087, H17 1.087, H18 1.088
S2: C1 1.803, C3 1.745
C3: S2 1.745, C4 1.341, H19 1.084
C4: C3 1.341, C5 1.464, H20 1.085
C5: C4 1.464, C6 1.396, C15 1.399
C6: C5 1.396, C7 1.391, H21 1.083
C7: C6 1.391, C8 1.386, H22 1.080
C8: C7 1.386, C9 1.400, H23 1.080
C9: C8 1.400, C10 1.456, C15 1.393
C10: C9 1.456, C11 1.362, O14 1.364
C11: C10 1.362, C12 1.429, H24 1.076
C12: C11 1.429, C13 1.354, H25 1.076
C13: C12 1.354, O14 1.359, H26 1.074
O14: C10 1.364, C13 1.359
C15: C5 1.399, C9 1.393, H27 1.080

C3=C4 E: S2 and C5 on opposite sides

C=C[C@@H](CC(C)=O)O/C=C\CF

atom x y z
C1 2.257 0.215 -1.605
C2 2.193 -0.272 -0.369
C3 0.923 -0.507 0.392
C4 0.813 0.389 1.609
C5 -0.326 -0.033 2.521
C6 -0.955 1.050 3.352
O7 -0.689 -1.186 2.578
O8 -0.229 -0.226 -0.400
C9 -0.613 -1.231 -1.228
C10 -1.397 -1.021 -2.286
C11 -1.861 0.325 -2.707
F12 -1.326 0.639 -3.961
H13 1.366 0.472 -2.160
H14 3.210 0.358 -2.093
H15 3.103 -0.533 0.161
H16 0.873 -1.547 0.728
H17 0.690 1.425 1.291
H18 1.736 0.341 2.194
H19 -0.186 1.623 3.873
H20 -1.655 0.622 4.061
H21 -1.476 1.742 2.689
H22 -0.271 -2.222 -0.950
H23 -1.700 -1.878 -2.868
H24 -2.944 0.367 -2.812
H25 -1.532 1.090 -2.009

Bonds of each atom but hydrogen, with their lengths:
C1: C2 1.330, H13 1.081, H14 1.080
C2: C1 1.330, C3 1.499, H15 1.085
C3: C2 1.499, C4 1.515, O8 1.426, H16 1.094
C4: C3 1.515, C5 1.519, H17 1.091, H18 1.094
C5: C4 1.519, C6 1.503, O7 1.210
C6: C5 1.503, H19 1.091, H20 1.084, H21 1.091
O7: C5 1.210
O8: C3 1.426, C9 1.358
C9: O8 1.358, C10 1.333, H22 1.085
C10: C9 1.333, C11 1.485, H23 1.079
C11: C10 1.485, F12 1.399, H24 1.089, H25 1.087
F12: C11 1.399

C3 [C@@H]: H16, C4, O8 clockwise seen from C2
C9=C10 Z: O8 and C11 on the same side

C[S@@](=O)[C@@H]1C[C@@H]1/C=C/c1ccc(C#N)cc1

atom x y z
C1 2.231 0.831 2.665
S2 3.207 -0.039 1.436
O3 4.589 -0.108 1.958
C4 2.462 -1.631 1.703
C5 2.496 -2.609 0.575
C6 1.179 -1.993 0.971
C7 0.525 -1.023 0.079
C8 -0.800 -0.823 0.056
C9 -1.514 0.128 -0.800
C10 -0.867 0.955 -1.728
C11 -1.583 1.845 -2.508
C12 -2.973 1.926 -2.379
C13 -3.715 2.846 -3.190
N14 -4.316 3.587 -3.846
C15 -3.634 1.109 -1.463
C16 -2.905 0.222 -0.686
H17 2.580 1.861 2.678
H18 2.402 0.366 3.634
H19 1.179 0.789 2.384
H20 2.594 -1.992 2.716
H21 2.929 -2.270 -0.356
H22 2.672 -3.647 0.815
H23 0.504 -2.618 1.542
H24 1.175 -0.459 -0.579
H25 -1.422 -1.404 0.727
H26 0.206 0.908 -1.843
H27 -1.076 2.479 -3.220
H28 -4.708 1.173 -1.366
H29 -3.420 -0.412 0.024

Bonds of each atom but hydrogen, with their lengths:
C1: S2 1.794, H17 1.088, H18 1.088, H19 1.090
S2: C1 1.794, O3 1.479, C4 1.778
O3: S2 1.479
C4: S2 1.778, C5 1.493, C6 1.521, H20 1.083
C5: C4 1.493, C6 1.507, H21 1.081, H22 1.080
C6: C4 1.521, C5 1.507, C7 1.471, H23 1.083
C7: C6 1.471, C8 1.340, H24 1.083
C8: C7 1.340, C9 1.465, H25 1.084
C9: C8 1.465, C10 1.401, C16 1.399
C10: C9 1.401, C11 1.383, H26 1.080
C11: C10 1.383, C12 1.398, H27 1.080
C12: C11 1.398, C13 1.433, C15 1.394
C13: C12 1.433, N14 1.158
N14: C13 1.158
C15: C12 1.394, C16 1.386, H28 1.080
C16: C9 1.399, C15 1.386, H29 1.082

C7=C8 E: C6 and C9 on opposite sides

C=C[C@@H](CO)C[C@@H](C=C)CC(C)=O

atom x y z
C1 1.438 1.148 2.790
C2 0.602 0.250 2.270
C3 1.001 -0.811 1.289
C4 0.967 -2.171 1.988
O5 1.396 -3.240 1.161
C6 0.078 -0.799 0.070
C7 0.070 0.534 -0.683
C8 1.416 0.820 -1.277
C9 2.159 1.888 -0.987
C10 -0.993 0.526 -1.778
C11 -2.419 0.546 -1.263
C12 -3.498 0.361 -2.299
O13 -2.681 0.720 -0.093
H14 1.101 1.882 3.509
H15 2.482 1.170 2.504
H16 -0.443 0.261 2.567
H17 2.029 -0.627 0.967
H18 1.649 -2.155 2.835
H19 -0.041 -2.359 2.374
H20 0.706 -3.424 0.522
H21 0.388 -1.585 -0.627
H22 -0.940 -1.028 0.398
H23 -0.179 1.330 0.022
H24 1.793 0.088 -1.987
H25 1.817 2.625 -0.272
H26 3.122 2.047 -1.448
H27 -0.883 1.406 -2.420
H28 -0.872 -0.338 -2.439
H29 -3.404 -0.624 -2.756
H30 -4.476 0.461 -1.838
H31 -3.385 1.097 -3.095

Bonds of each atom but hydrogen, with their lengths:
C1: C2 1.333, H14 1.081, H15 1.083
C2: C1 1.333, C3 1.499, H16 1.086
C3: C2 1.499, C4 1.529, C6 1.529, H17 1.093
C4: C3 1.529, O5 1.418, H18 1.088, H19 1.096
O5: C4 1.418, H20 0.958
C6: C3 1.529, C7 1.531, H21 1.095, H22 1.094
C7: C6 1.531, C8 1.499, C10 1.526, H23 1.092
C8: C7 1.499, C9 1.333, H24 1.087
C9: C8 1.333, H25 1.082, H26 1.079
C10: C7 1.526, C11 1.516, H27 1.095, H28 1.095
C11: C10 1.516, C12 1.507, O13 1.212
C12: C11 1.507, H29 1.090, H30 1.086, H31 1.090
O13: C11 1.212

C3 [C@@H]: H17, C4, C6 clockwise seen from C2
C7 [C@@H]: H23, C8, C10 clockwise seen from C6

N[C@@H](C(=O)NCC(F)(F)F)C1CCC1

atom x y z
N1 0.476 -1.591 -0.667
C2 0.652 -0.828 0.568
C3 1.044 0.614 0.266
O4 1.519 1.337 1.123
N5 0.766 1.023 -0.998
C6 1.051 2.356 -1.434
C7 2.176 2.381 -2.441
F8 2.425 3.633 -2.835
F9 3.306 1.874 -1.950
F10 1.865 1.669 -3.536
C11 -0.628 -0.782 1.390
C12 -1.306 -2.085 1.869
C13 -2.664 -1.373 1.687
C14 -1.967 -0.384 0.727
H15 -0.040 -2.440 -0.481
H16 1.375 -1.875 -1.036
H17 1.449 -1.219 1.208
H18 0.372 0.331 -1.618
H19 1.357 2.937 -0.566
H20 0.186 2.824 -1.900
H21 -0.439 -0.138 2.249
H22 -1.198 -2.896 1.147
H23 -1.040 -2.458 2.856
H24 -3.496 -1.957 1.301
H25 -2.971 -0.878 2.607
H26 -2.012 -0.738 -0.302
H27 -2.258 0.664 0.761

Bonds of each atom but hydrogen, with their lengths:
N1: C2 1.462, H15 1.011, H16 1.012
C2: N1 1.462, C3 1.525, C11 1.522, H17 1.094
C3: C2 1.525, O4 1.218, N5 1.357
O4: C3 1.218
N5: C3 1.357, C6 1.431, H18 1.009
C6: N5 1.431, C7 1.510, H19 1.088, H20 1.088
C7: C6 1.510, F8 1.336, F9 1.332, F10 1.343
F8: C7 1.336
F9: C7 1.332
F10: C7 1.343
C11: C2 1.522, C12 1.545, C14 1.546, H21 1.090
C12: C11 1.545, C13 1.544, H22 1.091, H23 1.088
C13: C12 1.544, C14 1.545, H24 1.087, H25 1.089
C14: C11 1.546, C13 1.545, H26 1.089, H27 1.088

C2 [C@@H]: H17, C3, C11 clockwise seen from N1

N#CCC1=C[C@@H]1C1CCC1

atom x y z
N1 -4.563 1.193 -0.805
C2 -3.507 1.493 -0.443
C3 -2.162 1.858 0.003
C4 -1.119 1.068 -0.690
C5 -0.788 0.163 -1.553
C6 0.353 0.800 -0.793
C7 1.101 0.049 0.277
C8 2.215 -0.939 -0.147
C9 1.781 -1.849 1.022
C10 0.417 -1.125 1.011
H11 -2.007 2.923 -0.174
H12 -2.094 1.704 1.081
H13 -1.082 -0.553 -2.298
H14 0.967 1.531 -1.321
H15 1.507 0.753 1.009
H16 1.970 -1.392 -1.109
H17 3.242 -0.581 -0.170
H18 1.786 -2.924 0.862
H19 2.342 -1.620 1.927
H20 -0.287 -1.629 0.348
H21 -0.072 -0.925 1.962

Bonds of each atom but hydrogen, with their lengths:
N1: C2 1.156
C2: N1 1.156, C3 1.463
C3: C2 1.463, C4 1.481, H11 1.091, H12 1.091
C4: C3 1.481, C5 1.294, C6 1.500
C5: C4 1.294, C6 1.512, H13 1.074
C6: C4 1.500, C5 1.512, C7 1.506, H14 1.091
C7: C6 1.506, C8 1.548, C10 1.544, H15 1.094
C8: C7 1.548, C9 1.544, H16 1.091, H17 1.088
C9: C8 1.544, C10 1.544, H18 1.087, H19 1.089
C10: C7 1.544, C9 1.544, H20 1.091, H21 1.088